# Calculated conformers (isolated molecules, atoms numbered as in the SMILES, hydrogens last, ±0.4 kJ/mol)

## COc1cc(B(O)O)c([C@H](C)N)cc1F

conformer: shape | energy above the lowest (kJ/mol)
1: C1-O2-C3-C4 -1°; C4-C5-B6-O7 -144°; C5-B6-O7-H20 179°; C5-B6-O8-H21 8°; C5-C9-C10-C11 -94° | 0.0
2: C1-O2-C3-C4 -180°; C4-C5-B6-O7 -146°; C5-B6-O7-H20 179°; C5-B6-O8-H21 6°; C5-C9-C10-C11 -93° | 7.5
3: C1-O2-C3-C4 180°; C4-C5-B6-O7 -40°; C5-B6-O7-H20 -6°; C5-B6-O8-H21 -179°; C5-C9-C10-C11 -136° | 11.5
4: C1-O2-C3-C4 1°; C4-C5-B6-O7 -166°; C5-B6-O7-H20 -180°; C5-B6-O8-H21 -177°; C5-C9-C10-C11 -88° | 12.8
5: C1-O2-C3-C4 0°; C4-C5-B6-O7 -149°; C5-B6-O7-H20 179°; C5-B6-O8-H21 -175°; C5-C9-C10-C11 56°; hydrogen bond N12-H···O7 2.09 Å | 23.6

## COc1cc(B(O)O)ccc1Cl

1: C1-O2-C3-C4 -1°; C4-C5-B6-O7 180°; C5-B6-O7-H17 -180°; C5-B6-O8-H18 180° | 0.0
2: C1-O2-C3-C4 -120°; C4-C5-B6-O7 -9°; C5-B6-O7-H17 -2°; C5-B6-O8-H18 179° | 6.7
3: C1-O2-C3-C4 96°; C4-C5-B6-O7 -1°; C5-B6-O7-H17 180°; C5-B6-O8-H18 -180° | 9.8

## COc1cc(B(O)O)ccn1

1: C1-O2-C3-C4 180°; C4-C5-B6-O7 1°; C5-B6-O7-H16 -180°; C5-B6-O8-H17 -180° | 0.0
2: C1-O2-C3-C4 0°; C4-C5-B6-O7 -2°; C5-B6-O7-H16 180°; C5-B6-O8-H17 180° | 15.9

## COc1cc(B(O)O/C=C/c2cccnc2)cc(S(C)(=O)=O)c1

1: C1-O2-C3-C4 -179°; C4-C5-B6-O7 169°; C5-B6-O7-H28 -3°; C5-B6-O8-C9 178°; B6-O8-C9-C10 180° | 0.0
2: C1-O2-C3-C4 -179°; C4-C5-B6-O7 6°; C5-B6-O7-H28 2°; C5-B6-O8-C9 180°; B6-O8-C9-C10 177° | 2.1
3: C1-O2-C3-C4 -1°; C4-C5-B6-O7 -5°; C5-B6-O7-H28 -1°; C5-B6-O8-C9 180°; B6-O8-C9-C10 178° | 7.1
4: C1-O2-C3-C4 0°; C4-C5-B6-O7 7°; C5-B6-O7-H28 2°; C5-B6-O8-C9 -178°; B6-O8-C9-C10 176° | 7.8

## COc1cc(B(O)O/C=C\c2cccnc2)cc(S(C)(=O)=O)c1

1: C1-O2-C3-C4 -2°; C4-C5-B6-O7 179°; C5-B6-O7-H28 -1°; C5-B6-O8-C9 -179°; B6-O8-C9-C10 179° | 0.0
2: C1-O2-C3-C4 179°; C4-C5-B6-O7 -165°; C5-B6-O7-H28 4°; C5-B6-O8-C9 -177°; B6-O8-C9-C10 -177° | 5.9
3: C1-O2-C3-C4 -1°; C4-C5-B6-O7 -6°; C5-B6-O7-H28 -1°; C5-B6-O8-C9 178°; B6-O8-C9-C10 -177° | 6.5
4: C1-O2-C3-C4 2°; C4-C5-B6-O7 13°; C5-B6-O7-H28 3°; C5-B6-O8-C9 -179°; B6-O8-C9-C10 -178° | 6.5
5: C1-O2-C3-C4 -178°; C4-C5-B6-O7 -178°; C5-B6-O7-H28 -174°; C5-B6-O8-C9 -172°; B6-O8-C9-C10 -151° | 14.5

## COc1cc(Br)cc(Cl)c1Cc1nnno1

1: C1-O2-C3-C4 -3°; C8-C10-C11-C12 102°; C10-C11-C12-N13 -11° | 0.0
2: C1-O2-C3-C4 3°; C8-C10-C11-C12 -97°; C10-C11-C12-N13 4° | 0.0
3: C1-O2-C3-C4 2°; C8-C10-C11-C12 -112°; C10-C11-C12-N13 -140° | 0.7
4: C1-O2-C3-C4 2°; C8-C10-C11-C12 -84°; C10-C11-C12-N13 135° | 1.8